Calculated geometry (isolated molecules, Å, at the energy minimum)

O=C(Nc1cnco1)[C@@H]1CCCc2c(C(F)F)ccnc21, C14H13F2N3O2

Rotational constants (GHz): 0.656, 0.155, 0.132

34
C14H13F2N3O2
O -2.395 -0.614 1.627
C -1.553 0.158 1.210
N -0.886 1.025 2.021
C -1.069 1.049 3.387
C -1.869 0.421 4.281
N -1.571 0.922 5.550
C -0.644 1.787 5.351
O -0.272 1.932 4.048
C -1.236 0.276 -0.291
C -2.014 -0.801 -1.040
C -1.552 -0.907 -2.480
C -0.107 -1.379 -2.513
C 0.776 -0.503 -1.658
C 2.155 -0.429 -1.877
C 2.787 -1.280 -2.945
F 4.132 -1.315 -2.798
F 2.537 -0.746 -4.173
C 2.937 0.434 -1.127
C 2.307 1.223 -0.178
N 1.000 1.156 0.063
C 0.246 0.294 -0.634
H -0.092 1.512 1.613
H -2.612 -0.329 4.102
H -0.129 2.402 6.066
H -1.620 1.260 -0.585
H -1.870 -1.759 -0.537
H -3.077 -0.579 -0.973
H -1.632 0.063 -2.978
H -2.179 -1.605 -3.032
H 0.267 -1.384 -3.536
H -0.060 -2.410 -2.148
H 2.423 -2.306 -2.948
H 4.003 0.497 -1.282
H 2.867 1.934 0.414

C=CO[C@@H](/C=C/c1ccco1)c1ccncc1, C14H13NO2

Rotational constants (GHz): 0.754, 0.268, 0.215

30
C14H13NO2
C -2.783 2.866 0.608
C -1.687 2.797 1.363
O -0.590 2.015 1.185
C -0.554 1.220 0.001
C 0.885 0.839 -0.190
C 1.334 -0.415 -0.314
C 2.719 -0.770 -0.508
C 3.332 -1.983 -0.617
C 4.725 -1.719 -0.787
C 4.853 -0.370 -0.768
O 3.643 0.227 -0.600
C -1.482 0.036 0.083
C -2.057 -0.494 -1.065
C -2.868 -1.617 -0.957
N -3.138 -2.228 0.200
C -2.581 -1.707 1.297
C -1.753 -0.591 1.293
H -2.951 2.254 -0.264
H -3.555 3.561 0.896
H -1.564 3.404 2.249
H -0.863 1.852 -0.841
H 1.578 1.670 -0.223
H 0.650 -1.253 -0.270
H 2.842 -2.940 -0.577
H 5.521 -2.433 -0.904
H 5.693 0.292 -0.858
H -1.878 -0.045 -2.033
H -3.327 -2.045 -1.839
H -2.810 -2.210 2.227
H -1.332 -0.212 2.213

CCCNc1cccc(N(C)C)c1, C11H18N2

Rotational constants (GHz): 1.318, 0.400, 0.311

31
C11H18N2
C -3.577 0.913 2.920
C -3.434 0.892 1.406
C -2.016 0.559 0.980
N -1.909 0.554 -0.463
C -0.733 0.147 -1.085
C -0.755 -0.167 -2.449
C 0.421 -0.534 -3.076
C 1.630 -0.590 -2.391
C 1.671 -0.266 -1.028
N 2.871 -0.267 -0.321
C 3.996 -0.952 -0.922
C 2.801 -0.342 1.123
C 0.471 0.081 -0.383
H -3.338 -0.060 3.348
H -4.591 1.169 3.219
H -2.903 1.647 3.364
H -4.119 0.152 0.983
H -3.711 1.859 0.984
H -1.338 1.314 1.383
H -1.716 -0.406 1.414
H -2.735 0.207 -0.923
H -1.686 -0.121 -2.999
H 0.404 -0.788 -4.127
H 2.521 -0.884 -2.921
H 4.261 -0.490 -1.870
H 3.800 -2.017 -1.100
H 4.853 -0.861 -0.261
H 2.261 -1.231 1.474
H 2.312 0.539 1.533
H 3.812 -0.369 1.520
H 0.474 0.312 0.669

C#Cc1ccc(NC(C)=O)c([P@@](CC=C)C[Si](C)(C)C)c1OC, C18H26NO2PSi

Rotational constants (GHz): 0.220, 0.202, 0.172

49
C18H26NO2PSi
C -3.937 3.567 0.546
C -3.222 2.655 0.204
C -2.430 1.565 -0.270
C -3.041 0.592 -1.070
C -2.323 -0.423 -1.669
C -0.937 -0.481 -1.483
N -0.158 -1.460 -2.105
C -0.554 -2.537 -2.858
C 0.603 -3.352 -3.386
O -1.709 -2.817 -3.109
C -0.284 0.451 -0.646
P 1.522 0.255 -0.372
C 2.204 1.948 -0.690
C 1.702 2.489 -1.989
C 2.397 2.481 -3.127
C 1.657 0.089 1.447
Si 0.798 -1.413 2.202
C -1.029 -1.104 2.436
C 1.049 -2.909 1.112
C 1.579 -1.714 3.874
C -1.050 1.459 -0.042
O -0.364 2.349 0.727
C -0.931 2.761 1.971
H -4.556 4.374 0.850
H -4.106 0.663 -1.236
H -2.807 -1.158 -2.287
H 0.835 -1.361 -1.939
H 1.481 -3.296 -2.746
H 0.870 -2.980 -4.374
H 0.281 -4.384 -3.484
H 3.288 1.829 -0.722
H 1.940 2.607 0.135
H 0.690 2.880 -1.985
H 1.974 2.863 -4.044
H 3.407 2.094 -3.165
H 1.326 1.002 1.947
H 2.728 -0.026 1.650
H -1.203 -0.237 3.077
H -1.544 -0.934 1.490
H -1.491 -1.966 2.920
H 2.104 -3.059 0.877
H 0.683 -3.808 1.611
H 0.506 -2.808 0.171
H 2.646 -1.922 3.781
H 1.463 -0.847 4.525
H 1.115 -2.568 4.371
H -1.434 3.719 1.868
H -1.639 2.021 2.339
H -0.100 2.852 2.667

C#CC/C=C/[C@@H]1C[C@H]1C=O, C9H10O

Rotational constants (GHz): 3.518, 0.525, 0.496

20
C9H10O
C 2.792 -2.516 0.930
C 2.265 -2.265 -0.124
C 1.624 -1.953 -1.398
C 0.641 -0.815 -1.339
C 0.352 -0.104 -0.250
C -0.620 0.999 -0.228
C -0.459 2.119 0.740
C -1.550 1.106 0.985
C -2.941 1.512 0.707
O -3.244 2.359 -0.104
H 3.265 -2.746 1.853
H 1.115 -2.848 -1.766
H 2.397 -1.726 -2.136
H 0.146 -0.583 -2.275
H 0.852 -0.339 0.685
H -1.100 1.251 -1.164
H -0.797 3.095 0.426
H 0.389 2.090 1.407
H -1.406 0.378 1.769
H -3.721 0.985 1.281

C#CC/C=C\[C@@H]1C[C@H]1C=O, C9H10O

Rotational constants (GHz): 2.906, 0.556, 0.518

20
C9H10O
C -3.602 1.229 -2.219
C -2.496 0.775 -2.071
C -1.141 0.251 -1.884
C -0.253 1.243 -1.185
C 0.430 1.033 -0.057
C 0.443 -0.197 0.752
C 0.720 -0.110 2.212
C 1.789 -0.670 1.307
C 2.005 -2.130 1.330
O 1.133 -2.931 1.587
H -4.579 1.623 -2.348
H -0.722 0.021 -2.867
H -1.192 -0.690 -1.338
H -0.178 2.214 -1.658
H 1.038 1.846 0.325
H -0.200 -1.013 0.456
H 0.901 0.868 2.631
H 0.230 -0.829 2.851
H 2.650 -0.056 1.089
H 3.024 -2.474 1.087